## Conformers of C/N=C(\CN(C)C)C(F)(F)F, computed (gas phase, atoms numbered as in the SMILES, hydrogens last, from a machine-learned potential, ±0.4 kJ/mol)

conformer: shape | relative energy (kJ/mol)
- 1: N2-C3-C4-N5 57°; C3-C4-N5-C6 65°; N2-C3-C8-F9 121° | 0.0
- 2: N2-C3-C4-N5 123°; C3-C4-N5-C6 167°; N2-C3-C8-F9 147° | 6.3
- 3: N2-C3-C4-N5 94°; C3-C4-N5-C6 -58°; N2-C3-C8-F9 45° | 14.1
- 4: N2-C3-C4-N5 -86°; C3-C4-N5-C6 -67°; N2-C3-C8-F9 136° | 15.8